Electron affinities of radicals, calculated (isolated molecules, 298.15 K, ±0.5 kcal/mol):

radical: anion | electron affinity (kcal/mol)
[C]#CC1CC(=O)N(OC)C1: [C-]#CC1CC(=O)N(OC)C1 | 77.3
C#CC1[CH]C(=O)N(OC)C1: C#CC1[CH-]C(=O)N(OC)C1 | 48.1
[C]#CC1CC(=O)N(S(C)(=O)=O)C1: [C-]#CC1CC(=O)N(S(C)(=O)=O)C1 | 85.5
C#CC1[CH]C(=O)N(S(C)(=O)=O)C1: C#CC1[CH-]C(=O)N(S(C)(=O)=O)C1 | 59.5
C#CC1CC(=O)N(S([CH2])(=O)=O)C1: C#CC1CC(=O)N(S([CH2-])(=O)=O)C1 | 62.0
[C]#CC1CC(=O)N(SC)C1: [C-]#CC1CC(=O)N(SC)C1 | 77.8
C#CC1[CH]C(=O)N(SC)C1: C#CC1[CH-]C(=O)N(SC)C1 | 47.3
[C]#CC1CC(=O)N(c2ccccc2)C1: [C-]#CC1CC(=O)N(c2ccccc2)C1 | 78.6
C#CC1[CH]C(=O)N(c2ccccc2)C1: C#CC1[CH-]C(=O)N(c2ccccc2)C1 | 47.9